## Reaction enthalpies from bond strengths (computed, gas phase, 298.15 K, bond dissociation enthalpies in kJ/mol, ±2 kJ/mol)

CC(=O)CNC(=O)C(N)C1CC1 + Br (hydrogen bromide) -> BrC1CC1 (bromocyclopropane) + CC(=O)CNC(=O)CN; broken C-C in CC(=O)CNC(=O)C(N)C1CC1 344.0, Br-H in Br (hydrogen bromide) 364.7; formed C-Br in BrC1CC1 (bromocyclopropane) 324.3, C-H in CC(=O)CNC(=O)CN 344.7; ΔH 708.7 - 669.0 = 39.7 kJ/mol